Computed proton affinities of CC(=O)Oc1cnc(C(=O)O)nc1 (isolated molecules, 298.15 K, ±0.02 eV)

ion formed: atom; proton affinity (eV)
CC(=O)Oc1cnc(C(=O)O)[nH+]c1: N; 9.312
CC(=O)Oc1cnc(C(O)=[OH+])nc1: O; 8.946
CC(=O)Oc1cnc(C(=O)[OH2+])nc1: O; 7.951
CC(=[OH+])Oc1cnc(C(=O)O)nc1: O; 7.911